Effects of one substituent (computed, gas phase, 298.15 K, from a machine-learned potential, ±2 kJ/mol)

Bond dissociation enthalpy:

| substituent | molecule | product | bond dissociation enthalpy (kJ/mol) |
| --- | --- | --- | --- |
| 2-hydroxyethyl | CC(=O)OCCCCO | C[C]=O + [O]CCCCO | 415 |
| aminomethyl | CC(=O)OCCCN | C[C]=O + NCCC[O] | 416 |
| ethynyl | C#CCCOC(C)=O | C#CCC[O] + C[C]=O | 416 |
| methoxy | COCCOC(C)=O | COCC[O] + C[C]=O | 417 |
| chloro | CC(=O)OCCCl | C[C]=O + [O]CCCl | 417 |
| methoxymethyl | COCCCOC(C)=O | COCCC[O] + C[C]=O | 417 |
| chloromethyl | CC(=O)OCCCCl | C[C]=O + [O]CCCCl | 417 |
| amino | CC(=O)OCCN | C[C]=O + NCC[O] | 417 |
| fluoromethyl | CC(=O)OCCCF | C[C]=O + [O]CCCF | 418 |
| tert-butyl | CC(=O)OCCC(C)(C)C | C[C]=O + CC(C)(C)CC[O] | 418 |
| oxiranyl | CC(=O)OCCC1CO1 | C[C]=O + [O]CCC1CO1 | 418 |
| ethyl | CCCCOC(C)=O | CCCC[O] + C[C]=O | 418 |
| allyl | C=CCCCOC(C)=O | C=CCCC[O] + C[C]=O | 418 |
| 2-thienyl | CC(=O)OCCc1cccs1 | C[C]=O + [O]CCc1cccs1 | 418 |
| vinyl | C=CCCOC(C)=O | C=CCC[O] + C[C]=O | 418 |
| trifluoromethyl | CC(=O)OCCC(F)(F)F | C[C]=O + [O]CCC(F)(F)F | 418 |
| carboxy | CC(=O)OCCC(=O)O | C[C]=O + [O]CCC(=O)O | 418 |
| benzyl | CC(=O)OCCCc1ccccc1 | C[C]=O + [O]CCCc1ccccc1 | 418 |
| cyclopropyl | CC(=O)OCCC1CC1 | C[C]=O + [O]CCC1CC1 | 419 |
| cyclobutyl | CC(=O)OCCC1CCC1 | C[C]=O + [O]CCC1CCC1 | 419 |
| phenoxy | CC(=O)OCCOc1ccccc1 | C[C]=O + [O]CCOc1ccccc1 | 419 |
| 4-methylphenyl | CC(=O)OCCc1ccc(C)cc1 | C[C]=O + Cc1ccc(CC[O])cc1 | 419 |
| isopropyl | CC(=O)OCCC(C)C | C[C]=O + CC(C)CC[O] | 419 |
| 4-pyridyl | CC(=O)OCCc1ccncc1 | C[C]=O + [O]CCc1ccncc1 | 419 |
| phenyl | CC(=O)OCCc1ccccc1 | C[C]=O + [O]CCc1ccccc1 | 419 |
| 4-cyanophenyl | CC(=O)OCCc1ccc(C#N)cc1 | C[C]=O + N#Cc1ccc(CC[O])cc1 | 419 |
| 4-methoxyphenyl | COc1ccc(CCOC(C)=O)cc1 | COc1ccc(CC[O])cc1 + C[C]=O | 419 |
| 4-nitrophenyl | CC(=O)OCCc1ccc([N+](=O)[O-])cc1 | C[C]=O + [O]CCc1ccc([N+](=O)[O-])cc1 | 419 |
| 4-(trifluoromethyl)phenyl | CC(=O)OCCc1ccc(C(F)(F)F)cc1 | C[C]=O + [O]CCc1ccc(C(F)(F)F)cc1 | 419 |
| acetyl | CC(=O)CCOC(C)=O | CC(=O)CC[O] + C[C]=O | 419 |
| 4-fluorophenyl | CC(=O)OCCc1ccc(F)cc1 | C[C]=O + [O]CCc1ccc(F)cc1 | 419 |
| 2-oxopropyl | CC(=O)CCCOC(C)=O | CC(=O)CCC[O] + C[C]=O | 420 |
| fluoro | CC(=O)OCCF | C[C]=O + [O]CCF | 420 |
| trifluoromethoxy | CC(=O)OCCOC(F)(F)F | C[C]=O + [O]CCOC(F)(F)F | 421 |
| isopropenyl | C=C(C)CCOC(C)=O | C=C(C)CC[O] + C[C]=O | 421 |
| trimethylsilyl | CC(=O)OCC[Si](C)(C)C | C[C]=O + C[Si](C)(C)CC[O] | 422 |
| nitro | CC(=O)OCC[N+](=O)[O-] | C[C]=O + [O]CC[N+](=O)[O-] | 423 |
| acetoxy | CC(=O)OCCOC(C)=O | C[C]=O + CC(=O)OCC[O] | 423 |
| silyl | CC(=O)OCC[SiH3] | C[C]=O + [O]CC[SiH3] | 424 |
| hydroxymethyl | CC(=O)OCCCO | C[C]=O + [O]CCCO | 428 |

| substituent | molecule | product | bond dissociation enthalpy (kJ/mol) |
| --- | --- | --- | --- |
| dimethylamino | C#Cc1nc(N(C)C)cs1 | C#Cc1nc(N(C)C)[c]s1 + [H] | 462 |
| amino | C#Cc1nc(N)cs1 | C#Cc1nc(N)[c]s1 + [H] | 478 |
| phenyl | C#Cc1nc(-c2ccccc2)cs1 | C#Cc1nc(-c2ccccc2)[c]s1 + [H] | 492 |
| tert-butyl | C#Cc1nc(C(C)(C)C)cs1 | C#Cc1nc(C(C)(C)C)[c]s1 + [H] | 493 |
| cyclopropyl | C#Cc1nc(C2CC2)cs1 | C#Cc1nc(C2CC2)[c]s1 + [H] | 493 |
| methyl | C#Cc1nc(C)cs1 | C#Cc1nc(C)[c]s1 + [H] | 494 |
| ethyl | C#Cc1nc(CC)cs1 | C#Cc1nc(CC)[c]s1 + [H] | 494 |
| isopropyl | C#Cc1nc(C(C)C)cs1 | C#Cc1nc(C(C)C)[c]s1 + [H] | 495 |
| aminomethyl | C#Cc1nc(CN)cs1 | C#Cc1nc(CN)[c]s1 + [H] | 495 |
| benzyl | C#Cc1nc(Cc2ccccc2)cs1 | C#Cc1nc(Cc2ccccc2)[c]s1 + [H] | 495 |
| vinyl | C#Cc1nc(C=C)cs1 | C#Cc1nc(C=C)[c]s1 + [H] | 495 |
| H | C#Cc1nccs1 | C#Cc1nc[c]s1 + [H] | 495 |
| acetoxy | C#Cc1nc(OC(C)=O)cs1 | C#Cc1nc(OC(C)=O)[c]s1 + [H] | 496 |
| hydroxymethyl | C#Cc1nc(CO)cs1 | C#Cc1nc(CO)[c]s1 + [H] | 496 |
| ethynyl | C#Cc1csc(C#C)n1 | C#Cc1[c]sc(C#C)n1 + [H] | 498 |
| mercapto | C#Cc1nc(S)cs1 | C#Cc1nc(S)[c]s1 + [H] | 499 |
| methylthio | C#Cc1nc(SC)cs1 | C#Cc1nc(SC)[c]s1 + [H] | 499 |
| acetamido | C#Cc1nc(NC(C)=O)cs1 | C#Cc1nc(NC(C)=O)[c]s1 + [H] | 500 |
| bromo | C#Cc1nc(Br)cs1 | C#Cc1nc(Br)[c]s1 + [H] | 501 |
| cyano | C#Cc1nc(C#N)cs1 | C#Cc1nc(C#N)[c]s1 + [H] | 501 |
| trifluoromethyl | C#Cc1nc(C(F)(F)F)cs1 | C#Cc1nc(C(F)(F)F)[c]s1 + [H] | 501 |
| methoxy | C#Cc1nc(OC)cs1 | C#Cc1nc(OC)[c]s1 + [H] | 501 |
| methoxycarbonyl | C#Cc1nc(C(=O)OC)cs1 | C#Cc1nc(C(=O)OC)[c]s1 + [H] | 501 |
| chloro | C#Cc1nc(Cl)cs1 | C#Cc1nc(Cl)[c]s1 + [H] | 502 |
| formyl | C#Cc1nc(C=O)cs1 | C#Cc1nc(C=O)[c]s1 + [H] | 502 |
| acetyl | C#Cc1nc(C(C)=O)cs1 | C#Cc1nc(C(C)=O)[c]s1 + [H] | 502 |
| hydroxy | C#Cc1nc(O)cs1 | C#Cc1nc(O)[c]s1 + [H] | 503 |
| carbamoyl | C#Cc1nc(C(N)=O)cs1 | C#Cc1nc(C(N)=O)[c]s1 + [H] | 504 |
| fluoro | C#Cc1nc(F)cs1 | C#Cc1nc(F)[c]s1 + [H] | 504 |
| carboxy | C#Cc1nc(C(=O)O)cs1 | C#Cc1nc(C(=O)O)[c]s1 + [H] | 505 |
| nitro | C#Cc1nc([N+](=O)[O-])cs1 | C#Cc1nc([N+](=O)[O-])[c]s1 + [H] | 505 |
| methylsulfonyl | C#Cc1nc(S(C)(=O)=O)cs1 | C#Cc1nc(S(C)(=O)=O)[c]s1 + [H] | 506 |

Hydrogenation of the C=O bond with [H][H]:

| substituent | molecule | product | reaction enthalpy (kJ/mol) |
| --- | --- | --- | --- |
| ethynyl | C#CCC(CC=O)OC(F)(F)F | C#CCC(CCO)OC(F)(F)F | -81 |
| isopropenyl | C=C(C)CC(CC=O)OC(F)(F)F | C=C(C)CC(CCO)OC(F)(F)F | -78 |
| H | CC(CC=O)OC(F)(F)F | CC(CCO)OC(F)(F)F | -77 |
| 4-methylphenyl | Cc1ccc(CC(CC=O)OC(F)(F)F)cc1 | Cc1ccc(CC(CCO)OC(F)(F)F)cc1 | -75 |
| ethyl | CCCC(CC=O)OC(F)(F)F | CCCC(CCO)OC(F)(F)F | -75 |
| acetoxy | CC(=O)OCC(CC=O)OC(F)(F)F | CC(=O)OCC(CCO)OC(F)(F)F | -69 |
| hydroxymethyl | O=CCC(CCO)OC(F)(F)F | OCCC(CCO)OC(F)(F)F | -68 |